**Calculated electron affinities of radicals (gas phase, 298.15 K, from a machine-learned potential, ±2 kJ/mol)**

| radical | anion | electron affinity (kJ/mol) |
| --- | --- | --- |
| C#CC1CCN(C[O])C1 | C#CC1CCN(C[O-])C1 | 215 |
| [C]#CC1CCN(CO)C1 | [C-]#CC1CCN(CO)C1 | 295 |